# Computed effects of one substituent (gas phase, 298.15 K, machine-learned potential, ±0.02 eV)

## Bond dissociation enthalpy

substituent: molecule; product; bond dissociation enthalpy (eV)
dimethylphosphino: CP(C)C[SiH2]CO; CP(C)C[SiH]CO + [H]; 3.996
vinyl: C=CC[SiH2]CO; C=CC[SiH]CO + [H]; 4.006
acetamido: CC(=O)NC[SiH2]CO; CC(=O)NC[SiH]CO + [H]; 4.013
methylsulfonyl: CS(=O)(=O)C[SiH2]CO; CS(=O)(=O)C[SiH]CO + [H]; 4.028
allyl: C=CCC[SiH2]CO; C=CCC[SiH]CO + [H]; 4.034
H: C[SiH2]CO; C[SiH]CO + [H]; 4.060

substituent: molecule; product; bond dissociation enthalpy (eV)
propynyl: CC#CC(Cc1ccccc1)c1ccccc1; CC#CC(Cc1ccccc1)c1cc[c]cc1 + [H]; 4.892
methoxy: COC(Cc1ccccc1)c1ccccc1; COC(Cc1ccccc1)c1cc[c]cc1 + [H]; 4.892
H: c1ccc(CCc2ccccc2)cc1; [c]1ccc(CCc2ccccc2)cc1 + [H]; 4.893
methyl: CC(Cc1ccccc1)c1ccccc1; CC(Cc1ccccc1)c1cc[c]cc1 + [H]; 4.894
cyanomethyl: N#CCC(Cc1ccccc1)c1ccccc1; N#CCC(Cc1ccccc1)c1cc[c]cc1 + [H]; 4.898
bromo: BrC(Cc1ccccc1)c1ccccc1; BrC(Cc1ccccc1)c1cc[c]cc1 + [H]; 4.899
methylsulfonyl: CS(=O)(=O)C(Cc1ccccc1)c1ccccc1; CS(=O)(=O)C(Cc1ccccc1)c1cc[c]cc1 + [H]; 4.900
cyano: N#CC(Cc1ccccc1)c1ccccc1; N#CC(Cc1ccccc1)c1cc[c]cc1 + [H]; 4.902

## Deprotonation enthalpy

substituent: molecule; product; deprotonation enthalpy (eV)
nitro: NC(=O)CNC(=O)C[N+](=O)[O-]; NC(=O)C[N-]C(=O)C[N+](=O)[O-]; 14.479
4-cyanophenyl: N#Cc1ccc(CC(=O)NCC(N)=O)cc1; N#Cc1ccc(CC(=O)[N-]CC(N)=O)cc1; 14.565
trifluoromethyl: NC(=O)CNC(=O)CC(F)(F)F; NC(=O)C[N-]C(=O)CC(F)(F)F; 14.663
acetamido: CC(=O)NCC(=O)NCC(N)=O; CC(=O)NCC(=O)[N-]CC(N)=O; 14.670
hydroxy: NC(=O)CNC(=O)CO; NC(=O)C[N-]C(=O)CO; 14.701
nitrosooxy: NC(=O)CNC(=O)CON=O; NC(=O)C[N-]C(=O)CON=O; 14.749
hydroxymethyl: NC(=O)CNC(=O)CCO; NC(=O)C[N-]C(=O)CCO; 14.757
acetyl: CC(=O)CC(=O)NCC(N)=O; CC(=O)CC(=O)[N-]CC(N)=O; 14.769
acetoxy: CC(=O)OCC(=O)NCC(N)=O; CC(=O)OCC(=O)[N-]CC(N)=O; 14.813
chloro: NC(=O)CNC(=O)CCl; NC(=O)C[N-]C(=O)CCl; 14.853
methoxycarbonyl: COC(=O)CC(=O)NCC(N)=O; COC(=O)CC(=O)[N-]CC(N)=O; 14.907
methylthio: CSCC(=O)NCC(N)=O; CSCC(=O)[N-]CC(N)=O; 14.943
phenyl: NC(=O)CNC(=O)Cc1ccccc1; NC(=O)C[N-]C(=O)Cc1ccccc1; 14.959
ethynyl: C#CCC(=O)NCC(N)=O; C#CCC(=O)[N-]CC(N)=O; 14.961
benzyl: NC(=O)CNC(=O)CCc1ccccc1; NC(=O)C[N-]C(=O)CCc1ccccc1; 14.980
vinyl: C=CCC(=O)NCC(N)=O; C=CCC(=O)[N-]CC(N)=O; 14.988
tert-butyl: CC(C)(C)CC(=O)NCC(N)=O; CC(C)(C)CC(=O)[N-]CC(N)=O; 14.996
cyclopropyl: NC(=O)CNC(=O)CC1CC1; NC(=O)C[N-]C(=O)CC1CC1; 15.007
aminomethyl: NCCC(=O)NCC(N)=O; NCCC(=O)[N-]CC(N)=O; 15.018
methyl: CCC(=O)NCC(N)=O; CCC(=O)[N-]CC(N)=O; 15.057